**Conformers (computed, isolated molecules, atoms numbered as in the SMILES, hydrogens last, machine-learned potential, ±0.1 kcal/mol)**

**CP(C)C(F)(F)[C@H]1CO[C@H]2CNC[C@@H]12**

| conformer | shape | energy above the lowest (kcal/mol) |
| --- | --- | --- |
| 1 | C1-P2-C4-F5 -47°; P2-C4-C7-C8 -173° | 0.00 |
| 2 | C1-P2-C4-F5 -50°; P2-C4-C7-C8 65° | 0.02 |
| 3 | C1-P2-C4-F5 -45°; P2-C4-C7-C8 177° | 0.22 |
| 4 | C1-P2-C4-F5 50°; P2-C4-C7-C8 65° | 0.60 |
| 5 | C1-P2-C4-F5 -57°; P2-C4-C7-C8 75° | 0.99 |

**COC(=O)C[C@H](CN)[S@](C)=O**

| conformer | shape | energy above the lowest (kcal/mol) |
| --- | --- | --- |
| 1 | C1-O2-C3-O4 0°; O2-C3-C5-C6 167°; C3-C5-C6-C7 -64°; C5-C6-C7-N8 -41°; C6-C7-N8-H20 -72°; hydrogen bond N8-H···O11 2.23 Å | 0.00 |
| 2 | C1-O2-C3-O4 1°; O2-C3-C5-C6 -164°; C3-C5-C6-C7 -164°; C5-C6-C7-N8 -49°; C6-C7-N8-H20 64°; hydrogen bond N8-H···O11 2.18 Å | 0.98 |
| 3 | C1-O2-C3-O4 0°; O2-C3-C5-C6 -161°; C3-C5-C6-C7 -169°; C5-C6-C7-N8 161°; C6-C7-N8-H20 163° | 1.36 |
| 4 | C1-O2-C3-O4 -1°; O2-C3-C5-C6 174°; C3-C5-C6-C7 -72°; C5-C6-C7-N8 -58°; C6-C7-N8-H20 145° | 2.14 |
| 5 | C1-O2-C3-O4 0°; O2-C3-C5-C6 126°; C3-C5-C6-C7 -65°; C5-C6-C7-N8 -62°; C6-C7-N8-H20 54° | 2.17 |

**COC(=O)C[C@H](CN)[S@@](C)=O**

| conformer | shape | energy above the lowest (kcal/mol) |
| --- | --- | --- |
| 1 | C1-O2-C3-O4 1°; O2-C3-C5-C6 -171°; C3-C5-C6-C7 -143°; C5-C6-C7-N8 -46°; C6-C7-N8-H20 -179°; hydrogen bond N8-H···O11 2.24 Å | 0.00 |
| 2 | C1-O2-C3-O4 2°; O2-C3-C5-C6 156°; C3-C5-C6-C7 -52°; C5-C6-C7-N8 -39°; C6-C7-N8-H20 175°; hydrogen bond N8-H···O11 2.30 Å | 0.86 |
| 3 | C1-O2-C3-O4 -4°; O2-C3-C5-C6 -158°; C3-C5-C6-C7 -171°; C5-C6-C7-N8 180°; C6-C7-N8-H20 80° | 1.12 |
| 4 | C1-O2-C3-O4 -3°; O2-C3-C5-C6 -157°; C3-C5-C6-C7 -172°; C5-C6-C7-N8 178°; C6-C7-N8-H20 -56° | 1.70 |
| 5 | C1-O2-C3-O4 -1°; O2-C3-C5-C6 168°; C3-C5-C6-C7 -74°; C5-C6-C7-N8 174°; C6-C7-N8-H20 -166° | 2.07 |

**CCO[C@]1(Cl)CCOC[C@H]2CCS[C@@H]2N1**

| conformer | shape | energy above the lowest (kcal/mol) |
| --- | --- | --- |
| 1 | C1-C2-O3-C4 -165°; C2-O3-C4-Cl5 67° | 0.00 |
| 2 | C1-C2-O3-C4 158°; C2-O3-C4-Cl5 -68° | 0.19 |
| 3 | C1-C2-O3-C4 170°; C2-O3-C4-Cl5 -65° | 1.81 |
| 4 | C1-C2-O3-C4 -168°; C2-O3-C4-Cl5 -59° | 1.85 |